Enthalpies of isomers, computed (gas phase, 298.15 K):

C7H14O4S (±0.9 kJ/mol):

isomer	ΔH relative to the lowest isomer listed (kJ/mol)
C=C(C)C[C@H](O)[C@@H](O)S(C)(=O)=O	0
C=C(C)C[C@H](O)[C@H](O)S(C)(=O)=O	3

C11H17F3S (±1 kJ/mol):

isomer	ΔH relative to the lowest isomer listed (kJ/mol)
C[C@H]1SC[C@H]2CCCC[C@@H]2[C@H]1C(F)(F)F	0
C[C@H]1SC[C@@H]2CCCC[C@H]2[C@H]1C(F)(F)F	13
C[C@H]1SC[C@H]2CCCC[C@H]2[C@H]1C(F)(F)F	17
C[C@H]1SC[C@H]2CCCC[C@H]2[C@@H]1C(F)(F)F	18

C6H13NO3 (±1.9 kJ/mol):

isomer	ΔH relative to the lowest isomer listed (kJ/mol)
CC(C)(C)N(CO)C(=O)O	0
CC[C@](O)(NC(C)=O)OC	24
NC[C@H](CO)CCC(=O)O	29
CC[C@H](NCCO)C(=O)O	53
CCCOC(=O)NCOC	62
CN(C)[C@H](CCO)C(=O)O	84
CC(=O)C(O)(O)CN(C)C	106
CO[C@H]1CO[C@@H](O)[C@@H](N)C1	135
CC(=O)CCOCOCN	145
COCCOC(=N)CCO	166
CO[C@H]1CN(CO)CCO1	182
COCCCCC[N+](=O)[O-]	373

C10H16N4O4 (±3 kJ/mol):

isomer	ΔH relative to the lowest isomer listed (kJ/mol)
CNc1nnc(C(=O)O[C@](O)(C=O)C(C)(C)C)[nH]1	0
COc1nnn([C@H](O)[C@@H]2CCCC[C@H]2C(=O)O)n1	46
NC(=O)c1cc(OC[C@H]2C[C@@H](O)CNCN2)on1	141
NCCO[C@H](O)[C@@H]1CCc2ncn(/C=N/O)c2O1	202
CCOC(=O)[C@H](NC)Oc1nnncc1OCC	212
NC[C@]1(C(=O)Oc2cnoc2)NCCC[C@@H]1NO	290
CO[C@](O)(NC[C@H]1Oc2ocnc21)N1CCNC1	389
CN[C@H]1CCC[C@](/C(=N\O)OC)([N+](=O)[O-])[C@H]1C#N	437

C4H4FN (±0.7 kJ/mol):

isomer	ΔH relative to the lowest isomer listed (kJ/mol)
C/C(C#N)=C\F	0
C/C(C#N)=C/F	5

C22H28 (±4 kJ/mol):

isomer	ΔH relative to the lowest isomer listed (kJ/mol)
c1ccc2c(CCC[C@]34CCCC[C@H]3CCC4)cccc2c1	0
CC(C)(C)[C@H]1CCc2ccc(CCCc3ccccc3)cc21	12

C5H11NO (±0.7 kJ/mol):

isomer	ΔH relative to the lowest isomer listed (kJ/mol)
CO/C=C/CCN	0
CO/C=C\CCN	5

C6H13B2FN2O5S (±1.1 kJ/mol):

isomer	ΔH relative to the lowest isomer listed (kJ/mol)
O/N=C/OB(O)[C@]1(S)[C@H](B(O)O)NCC[C@H]1F	0
O/N=C/OB(O)[C@]1(S)[C@@H](F)CCN[C@H]1B(O)O	6
O/N=C/OB(O)[C@]1(S)[C@H](F)CCN[C@@H]1B(O)O	25
O/N=C/OB(O)[C@@]1(S)[C@H](B(O)O)NCC[C@H]1F	28